Calculated electron affinities of radicals (gas phase, 298.15 K, ±0.6 kcal/mol)

radical: anion; electron affinity (kcal/mol)
O=C[CH]NS(=O)(=O)c1cccc(C2CC2)c1: O=C[CH-]NS(=O)(=O)c1cccc(C2CC2)c1; 56.4
O=CC[N]S(=O)(=O)c1cccc(C2CC2)c1: O=CC[N-]S(=O)(=O)c1cccc(C2CC2)c1; 83.2